# Calculated effects of one substituent (gas phase, 298.15 K, machine-learned potential, ±2 kJ/mol)

## Bond dissociation enthalpy

| substituent | molecule | product | bond dissociation enthalpy (kJ/mol) |
| --- | --- | --- | --- |
| bromo | CN(C)CC(O)CBr | CN(C)C[CH]CBr + [OH] | 393.0 |
| hydroxymethyl | CN(C)CC(O)CCO | CN(C)C[CH]CCO + [OH] | 395.5 |
| phosphono | CN(C)CC(O)CP(=O)(O)O | CN(C)C[CH]CP(=O)(O)O + [OH] | 397.4 |
| carboxy | CN(C)CC(O)CC(=O)O | CN(C)C[CH]CC(=O)O + [OH] | 399.2 |
| chloro | CN(C)CC(O)CCl | CN(C)C[CH]CCl + [OH] | 401.5 |
| methylthio | CSCC(O)CN(C)C | CSC[CH]CN(C)C + [OH] | 402.1 |
| trifluoromethyl | CN(C)CC(O)CC(F)(F)F | CN(C)C[CH]CC(F)(F)F + [OH] | 402.2 |
| nitro | CN(C)CC(O)C[N+](=O)[O-] | CN(C)C[CH]C[N+](=O)[O-] + [OH] | 402.9 |
| tert-butyl | CN(C)CC(O)CC(C)(C)C | CN(C)C[CH]CC(C)(C)C + [OH] | 403.8 |
| mercapto | CN(C)CC(O)CS | CN(C)C[CH]CS + [OH] | 404.0 |
| carbamoyl | CN(C)CC(O)CC(N)=O | CN(C)C[CH]CC(N)=O + [OH] | 404.5 |
| methylsulfonyl | CN(C)CC(O)CS(C)(=O)=O | CN(C)C[CH]CS(C)(=O)=O + [OH] | 405.2 |
| acetyl | CC(=O)CC(O)CN(C)C | CC(=O)C[CH]CN(C)C + [OH] | 405.3 |
| cyclopropyl | CN(C)CC(O)CC1CC1 | CN(C)C[CH]CC1CC1 + [OH] | 405.6 |
| dimethylamino | CN(C)CC(O)CN(C)C | CN(C)C[CH]CN(C)C + [OH] | 405.9 |
| benzyl | CN(C)CC(O)CCc1ccccc1 | CN(C)C[CH]CCc1ccccc1 + [OH] | 406.2 |
| formyl | CN(C)CC(O)CC=O | CN(C)C[CH]CC=O + [OH] | 406.3 |
| acetoxy | CC(=O)OCC(O)CN(C)C | CC(=O)OC[CH]CN(C)C + [OH] | 406.6 |
| phenyl | CN(C)CC(O)Cc1ccccc1 | CN(C)C[CH]Cc1ccccc1 + [OH] | 407.2 |
| isopropyl | CC(C)CC(O)CN(C)C | CC(C)C[CH]CN(C)C + [OH] | 407.6 |
| hydroxy | CN(C)CC(O)CO | CN(C)C[CH]CO + [OH] | 408.1 |
| methoxycarbonyl | COC(=O)CC(O)CN(C)C | COC(=O)C[CH]CN(C)C + [OH] | 408.4 |
| fluoro | CN(C)CC(O)CF | CN(C)C[CH]CF + [OH] | 408.6 |
| aminomethyl | CN(C)CC(O)CCN | CN(C)C[CH]CCN + [OH] | 409.0 |
| H | CC(O)CN(C)C | C[CH]CN(C)C + [OH] | 409.3 |
| methoxy | COCC(O)CN(C)C | COC[CH]CN(C)C + [OH] | 409.4 |
| ethyl | CCCC(O)CN(C)C | CCC[CH]CN(C)C + [OH] | 410.1 |
| acetamido | CC(=O)NCC(O)CN(C)C | CC(=O)NC[CH]CN(C)C + [OH] | 410.2 |
| methyl | CCC(O)CN(C)C | CC[CH]CN(C)C + [OH] | 410.3 |
| vinyl | C=CCC(O)CN(C)C | C=CC[CH]CN(C)C + [OH] | 410.4 |
| cyano | CN(C)CC(O)CC#N | CN(C)C[CH]CC#N + [OH] | 411.8 |
| ethynyl | C#CCC(O)CN(C)C | C#CC[CH]CN(C)C + [OH] | 412.1 |
| amino | CN(C)CC(O)CN | CN(C)C[CH]CN + [OH] | 414.9 |

## Hydration of the carbonyl group with O

| substituent | molecule | product | reaction enthalpy (kJ/mol) |
| --- | --- | --- | --- |
| nitro | C#CC(O)C(=O)C[N+](=O)[O-] | C#CC(O)C(O)(O)C[N+](=O)[O-] | -55.9 |
| 4-fluorophenyl | C#CC(O)C(=O)Cc1ccc(F)cc1 | C#CC(O)C(O)(O)Cc1ccc(F)cc1 | -36.1 |
| isopropenyl | C#CC(O)C(=O)CC(=C)C | C#CC(O)C(O)(O)CC(=C)C | -35.8 |
| propynyl | C#CC(O)C(=O)CC#CC | C#CC(O)C(O)(O)CC#CC | -35.1 |
| benzyl | C#CC(O)C(=O)CCc1ccccc1 | C#CC(O)C(O)(O)CCc1ccccc1 | -32.3 |
| H | C#CC(O)C(C)=O | C#CC(O)C(C)(O)O | -31.2 |

## Proton affinity

| substituent | molecule | product | proton affinity (kJ/mol) |
| --- | --- | --- | --- |
| nitro | CCC(=O)N(C)C[N+](=O)[O-] | CCC(=[OH+])N(C)C[N+](=O)[O-] | 862.5 |
| cyano | CCC(=O)N(C)CC#N | CCC(=[OH+])N(C)CC#N | 872.3 |
| fluoro | CCC(=O)N(C)CF | CCC(=[OH+])N(C)CF | 880.0 |
| bromo | CCC(=O)N(C)CBr | CCC(=[OH+])N(C)CBr | 884.6 |
| chloro | CCC(=O)N(C)CCl | CCC(=[OH+])N(C)CCl | 884.8 |
| trifluoromethyl | CCC(=O)N(C)CC(F)(F)F | CCC(=[OH+])N(C)CC(F)(F)F | 886.9 |
| methylsulfonyl | CCC(=O)N(C)CS(C)(=O)=O | CCC(=[OH+])N(C)CS(C)(=O)=O | 896.7 |
| hydroxy | CCC(=O)N(C)CO | CCC(=[OH+])N(C)CO | 898.7 |
| mercapto | CCC(=O)N(C)CS | CCC(=[OH+])N(C)CS | 899.9 |
| 4-cyanophenyl | CCC(=O)N(C)Cc1ccc(C#N)cc1 | CCC(=[OH+])N(C)Cc1ccc(C#N)cc1 | 901.1 |
| carboxy | CCC(=O)N(C)CC(=O)O | CCC(=[OH+])N(C)CC(=O)O | 908.2 |
| formyl | CCC(=O)N(C)CC=O | CCC(=[OH+])N(C)CC=O | 909.5 |
| methylthio | CCC(=O)N(C)CSC | CCC(=[OH+])N(C)CSC | 910.9 |
| methoxy | CCC(=O)N(C)COC | CCC(=[OH+])N(C)COC | 910.9 |
| ethynyl | C#CCN(C)C(=O)CC | C#CCN(C)C(=[OH+])CC | 913.0 |
| methoxycarbonyl | CCC(=O)N(C)CC(=O)OC | CCC(=[OH+])N(C)CC(=O)OC | 918.6 |
| acetyl | CCC(=O)N(C)CC(C)=O | CCC(=[OH+])N(C)CC(C)=O | 920.7 |
| vinyl | C=CCN(C)C(=O)CC | C=CCN(C)C(=[OH+])CC | 921.8 |
| phenyl | CCC(=O)N(C)Cc1ccccc1 | CCC(=[OH+])N(C)Cc1ccccc1 | 926.4 |
| methyl | CCC(=O)N(C)CC | CCC(=[OH+])N(C)CC | 927.1 |
| cyclopropyl | CCC(=O)N(C)CC1CC1 | CCC(=[OH+])N(C)CC1CC1 | 929.8 |
| carbamoyl | CCC(=O)N(C)CC(N)=O | CCC(=[OH+])N(C)CC(N)=O | 930.0 |
| ethyl | CCCN(C)C(=O)CC | CCCN(C)C(=[OH+])CC | 930.6 |
| tert-butyl | CCC(=O)N(C)CC(C)(C)C | CCC(=[OH+])N(C)CC(C)(C)C | 930.6 |
| acetoxy | CCC(=O)N(C)COC(C)=O | CCC(=[OH+])N(C)COC(C)=O | 930.7 |
| isopropyl | CCC(=O)N(C)CC(C)C | CCC(=[OH+])N(C)CC(C)C | 932.8 |
| amino | CCC(=O)N(C)CN | CCC(=[OH+])N(C)CN | 940.7 |
| benzyl | CCC(=O)N(C)CCc1ccccc1 | CCC(=[OH+])N(C)CCc1ccccc1 | 942.1 |
| hydroxymethyl | CCC(=O)N(C)CCO | CCC(=[OH+])N(C)CCO | 943.5 |
| acetamido | CCC(=O)N(C)CNC(C)=O | CCC(=[OH+])N(C)CNC(C)=O | 950.5 |
| methoxymethyl | CCC(=O)N(C)CCOC | CCC(=[OH+])N(C)CCOC | 950.6 |
| dimethylamino | CCC(=O)N(C)CN(C)C | CCC(=[OH+])N(C)CN(C)C | 962.2 |
| aminomethyl | CCC(=O)N(C)CCN | CCC(=[OH+])N(C)CCN | 976.9 |